**Conformers of C[S@](=O)[C@](O)(C#N)CCO, calculated (isolated molecules, atoms numbered as in the SMILES, hydrogens last, machine-learned potential, ±0.1 kcal/mol)**

| conformer | shape | ΔE (kcal/mol) |
| --- | --- | --- |
| 1 | C1-S2-C4-O5 43°; S2-C4-O5-H14 75°; S2-C4-C8-C9 -101°; C4-C8-C9-O10 38°; C8-C9-O10-H19 42°; hydrogen bond O5-H···O10 1.79 Å; hydrogen bond O10-H···O3 1.83 Å | 0.00 |
| 2 | C1-S2-C4-O5 131°; S2-C4-O5-H14 -24°; S2-C4-C8-C9 79°; C4-C8-C9-O10 -60°; C8-C9-O10-H19 -179°; hydrogen bond O5-H···O3 1.81 Å | 1.67 |
| 3 | C1-S2-C4-O5 45°; S2-C4-O5-H14 145°; S2-C4-C8-C9 177°; C4-C8-C9-O10 63°; C8-C9-O10-H19 -171°; hydrogen bond O5-H···O10 1.85 Å | 2.00 |
| 4 | C1-S2-C4-O5 153°; S2-C4-O5-H14 -41°; S2-C4-C8-C9 -169°; C4-C8-C9-O10 76°; C8-C9-O10-H19 -56°; hydrogen bond O5-H···O3 2.04 Å; hydrogen bond O10-H···O5 2.10 Å | 2.19 |
| 5 | C1-S2-C4-O5 153°; S2-C4-O5-H14 -41°; S2-C4-C8-C9 -174°; C4-C8-C9-O10 -179°; C8-C9-O10-H19 -177°; hydrogen bond O5-H···O3 2.06 Å | 3.25 |